Isomers of C18H25NO3S2, calculated (gas phase, 298.15 K, from a machine-learned potential, ±4 kJ/mol)

isomer: relative enthalpy (kJ/mol)
- COC(=O)[C@@](O)(C1CCCCC1)[C@@H]1CC[C@@H]2c3csnc3CS[C@H]21: 0.0
- O=C(C[C@@H]1CCCS1)C1(S(=O)(=O)Nc2ccccc2)CCCCC1: 22.5
- O=S(=O)(c1ccccc1)[C@@]12CCCCO[C@H]1CN[C@@H]1CCSC[C@@H]12: 139.0
- C#C[C@@](C)(c1csc(O)n1)[C@@]12CS[C@]1([C@H](CO)C(C)(C)C)CCO2: 318.0